Bonds broken and formed (computed, gas phase, 298.15 K, bond dissociation enthalpies in kJ/mol, ±2 kJ/mol)

Cc1cnccc1C(F)F + CCl -> CC + FC(F)c1ccncc1Cl: ΔH 8.3 kJ/mol
  broken: C-C in Cc1cnccc1C(F)F 437.7, C-Cl in CCl 349.7
  formed: C-C in CC 376.5, C-Cl in FC(F)c1ccncc1Cl 402.6

CC(=O)OCC#CC[N+](=O)[O-] + O -> O=[N+]([O-])CC#CCO + CC(=O)O: ΔH 12.2 kJ/mol
  broken: C-O in CC(=O)OCC#CC[N+](=O)[O-] 312.0, O-H in O 496.4
  formed: C-O in O=[N+]([O-])CC#CCO 338.9, O-H in CC(=O)O 457.3

CC(C)(C)c1ccc([N+](=O)[O-])cn1 + OO -> CC(C)(C)c1cc(O)c([N+](=O)[O-])cn1 + O: ΔH -305.7 kJ/mol
  broken: C-H in CC(C)(C)c1ccc([N+](=O)[O-])cn1 480.4, O-O in OO 209.5
  formed: C-O in CC(C)(C)c1cc(O)c([N+](=O)[O-])cn1 499.2, H-O in O 496.4